Computed isomers (gas phase, 298.15 K)

C13H25N3O3S2 (±0.9 kcal/mol)

isomer,ΔH relative to the lowest isomer listed (kcal/mol)
CC(C)(C)[C@@H]1N[C@@H](C(=O)NC2CCCC2)[C@H](S(N)(=O)=O)S1,0.0
CC(=O)N[C@@H]1C[C@@H](S(N)(=O)=O)CC[C@@H]2SCCC[C@@]21CN,3.0
CS[C@@]12C[C@@H](OCS(N)(=O)=O)[C@@H]3[C@@H](CN)CC[C@@]31CCN2,44.9

C13H23FO2 (±0.3 kcal/mol)

isomer,ΔH relative to the lowest isomer listed (kcal/mol)
CC(C)[C@@]1(F)CC[C@@H]2OCCCCC[C@H]2O1,0.0
CC(C)[C@@]1(F)CC[C@H]2OCCCCC[C@H]2O1,1.2
CC(C)[C@@]1(F)CC[C@H]2OCCCCC[C@@H]2O1,3.9
CC(C)[C@@]1(F)CC[C@@H]2OCCCCC[C@@H]2O1,5.0

C10H12N2O (±0.2 kcal/mol)

isomer,ΔH relative to the lowest isomer listed (kcal/mol)
CC(=O)N/C=C\Cc1ccncc1,0.0
CC(=O)N/C=C/Cc1ccncc1,0.2

C8H14N2O3 (±0.2 kcal/mol)

isomer,ΔH relative to the lowest isomer listed (kcal/mol)
CN(C)[C@@H]1C[C@@H]1C(=O)OCC(N)=O,0.0
CN(C)[C@@H]1C[C@H]1C(=O)OCC(N)=O,1.2

C7H16NO3P (±0.2 kcal/mol)

isomer,ΔH relative to the lowest isomer listed (kcal/mol)
NC[C@@H]1CCC[C@H](P(=O)(O)O)C1,0.0
NC[C@@H]1CCC[C@@H](P(=O)(O)O)C1,1.6

C4H6F3NO (±0.19 kcal/mol)

isomer,ΔH relative to the lowest isomer listed (kcal/mol)
C[C@@H]1N[C@@H]1OC(F)(F)F,0.0
C[C@@H]1N[C@H]1OC(F)(F)F,0.3